Conformers of N#CC/C=C\c1cccc(C#N)c1 (computed, gas phase, atoms numbered as in the SMILES, hydrogens last, from a machine-learned potential, ±0.1 kcal/mol):

{"conformer": "1", "shape": "C2-C3-C4-C5 -102°; C4-C5-C6-C7 44°", "relative_energy_kcal_per_mol": 0.00}
{"conformer": "2", "shape": "C2-C3-C4-C5 -104°; C4-C5-C6-C7 -140°", "relative_energy_kcal_per_mol": 0.62}
{"conformer": "3", "shape": "C2-C3-C4-C5 -138°; C4-C5-C6-C7 -42°", "relative_energy_kcal_per_mol": 0.88}